Geometry and vibrations, computed (isolated molecules, Å, at the energy minimum):

CC[C@@H](N)[C@@H]1C[C@@H](CCN2CCCC[C@@H](OC)C2)N[C@H]1C(=O)CO, C18H35N3O3:

59
CC[C@@H](N)[C@@H]1C[C@@H](CCN2CCCC[C@@H](OC)C2)N[C@H]1C(=O)CO C18H35N3O3
O 2.2501 1.9970 -4.1783
O -1.1031 -0.9591 4.6591
H -1.7528 -0.8739 6.5682
C 0.5438 -0.1466 -2.3772
N 0.3084 2.2963 -2.2531
H -1.0900 2.7753 1.3830
H 1.8682 1.6496 3.0043
H 2.5962 -0.7060 3.2573
C 1.5355 -0.4638 3.1682
H 2.7074 1.2405 -6.0209
H -1.8856 0.6664 5.7008
C -0.7118 -1.4397 2.3627
C -0.1727 -2.5165 -1.8729
H 0.9649 -2.5116 3.1842
O 2.1040 0.5964 -6.4143
H -2.1405 -3.4068 -1.8682
H 1.1641 -0.3262 4.1831
C 0.1314 1.7429 -0.9042
H -1.7333 1.6283 2.9884
N -1.8645 -0.7751 -1.8985
H 0.4635 -0.3051 -0.1794
H 0.7754 -0.5015 -5.2979
H -0.7778 -1.3492 -3.5507
C -0.0329 2.5337 1.5083
C 0.6478 2.7030 0.1551
C 0.8122 0.3715 -0.9575
H -0.9236 -1.0551 1.3656
H 1.2413 2.6940 -2.3287
H 1.8863 0.5132 -0.8166
H -0.7521 1.1005 -3.6222
H 1.7334 2.6104 0.2420
H 0.1084 0.9584 -6.0241
H 0.3867 3.2686 2.2160
C 0.8002 -1.6454 2.5432
H -0.4170 1.3311 4.1157
H -0.8226 -4.5770 -1.7284
H 1.4450 -0.6198 -2.7771
C -1.3455 -0.4729 3.3462
C -0.5892 -1.1811 -2.4836
H -0.1002 -2.3988 -0.7873
H -3.0289 -0.6485 5.3509
H -1.7487 -0.5863 -0.9094
H 2.0030 0.7758 1.4779
C -1.1346 -3.6481 -2.2035
C 0.2449 1.1719 -3.1741
H -2.2132 0.0751 -2.3216
H -1.2257 -2.3967 2.4587
C 1.0052 0.5374 -5.5539
H 0.4456 3.7229 -0.1794
C 1.2509 1.3155 -4.2839
C -0.8650 0.9948 3.1681
H -0.9425 1.6029 -0.7451
C 1.4222 0.8417 2.3984
H -1.1719 -3.8190 -3.2800
N 0.0451 1.1814 2.0452
H 0.8312 -2.7656 -2.2242
C -1.9906 -0.4185 5.6110
H -2.4301 -0.4942 3.1808
H 1.2439 -1.8883 1.5739

Harmonic vibrations (cm^-1): 17, 30, 39, 48, 54, 64, 77, 82, 97, 108, 117, 130, 137, 147, 172, 186, 202, 216, 230, 262, 268, 275, 281, 296, 303, 322, 327, 346, 357, 373, 385, 398, 406, 422, 448, 467, 477, 516, 554, 565, 593, 678, 685, 703, 746, 753, 786, 801, 825, 837, 844, 864, 872, 886, 891, 909, 915, 926, 937, 951, 965, 996, 1007, 1019, 1029, 1034, 1046, 1056, 1058, 1066, 1075, 1090, 1114, 1118, 1123, 1140, 1145, 1157, 1165, 1174, 1177, 1179, 1182, 1186, 1211, 1226, 1238, 1245, 1248, 1254, 1259, 1268, 1277, 1286, 1293, 1309, 1316, 1321, 1324, 1329, 1336, 1344, 1352, 1359, 1371, 1375, 1378, 1382, 1391, 1393, 1405, 1408, 1413, 1417, 1423, 1425, 1435, 1462, 1468, 1481, 1487, 1488, 1490, 1492, 1494, 1496, 1499, 1502, 1503, 1506, 1509, 1517, 1518, 1521, 1657, 1765, 2914, 2922, 2951, 2978, 2994, 2996, 2999, 3013, 3014, 3021, 3026, 3027, 3033, 3040, 3043, 3046, 3050, 3052, 3056, 3057, 3066, 3072, 3077, 3080, 3083, 3102, 3107, 3110, 3122, 3136, 3136, 3469, 3486, 3577, 3729
Zero-point energy: 14.528 eV
Entropy at 298.15 K (vibrations below 60 cm^-1 counted as 60): 719.8 J/(mol K)
Rotational constants (GHz): 0.405, 0.119, 0.103

CC[C@@H](N)[C@@H]1C[C@@H](CCN2CCCC[C@H](OC)C2)N[C@H]1C(=O)CO, C18H35N3O3:

59
CC[C@@H](N)[C@@H]1C[C@@H](CCN2CCCC[C@H](OC)C2)N[C@H]1C(=O)CO C18H35N3O3
C -1.2598 -2.6248 0.0826
H -0.3552 2.5562 2.9509
H -1.7981 3.5176 2.5582
H -0.8618 -3.0411 3.3639
C 2.4848 3.1867 -1.1622
C 0.3131 -1.2852 -1.0655
N -1.9807 -1.4881 -0.5010
H 0.0303 -5.1597 0.1606
H -2.3258 0.8246 -1.9366
H 1.1190 0.3705 0.7029
H -0.4977 3.9569 -1.7258
C 0.9559 3.5518 0.8346
C -1.4040 -3.8712 -0.7659
H 0.9228 4.1541 1.7437
C -1.3014 2.5539 2.4038
O -1.1206 2.2930 1.0310
H 0.9180 -3.0305 0.0995
H 3.3110 3.6508 -1.7059
H -2.4546 -1.8300 -1.3305
C 0.0996 -3.4428 3.0419
H 2.9056 2.3506 -0.5976
H 0.5315 -3.9837 3.8825
C 1.9071 4.1942 -0.1725
H 1.7475 0.0363 2.1623
C -1.4129 0.2698 -2.1609
H -1.6274 2.6829 -1.2883
N 1.5049 -0.3769 1.2700
O -1.8385 -3.8432 -1.9003
H -0.7112 1.8121 -3.5013
H -0.4550 -0.9992 1.8257
C -0.3136 1.1886 -2.6842
H 0.2698 -1.8956 -1.9728
H 0.4722 0.5679 -3.1161
H 1.3542 2.5748 1.1184
H -1.6612 -0.4357 -2.9604
H 1.9825 -2.7581 2.2361
C 1.5215 2.6363 -2.2015
C -0.6037 3.0268 -1.1485
H -0.8619 0.2375 -0.1208
H -1.6427 -2.8633 1.0778
H -1.6267 -5.3673 0.7233
H 1.2178 -0.6846 -1.0920
N 0.3206 2.0131 -1.6510
H -1.5580 -5.8291 -1.8777
H -0.0863 -4.1692 2.2529
C 1.0378 -2.3347 2.5857
H 1.2421 3.4413 -2.9037
O -1.1857 -6.2447 -1.0883
C 0.5018 -1.4221 1.4865
H -1.0436 4.2724 0.5016
H 1.2805 -1.7080 3.4486
H -1.9335 1.7615 2.7956
C -0.9763 -0.4880 -0.9264
C -1.0115 -5.2065 -0.1690
C -0.4728 3.3473 0.3314
H 2.7366 4.6456 0.3734
H 1.4115 5.0127 -0.7033
H 2.0517 1.8799 -2.7814
C 0.2308 -2.1842 0.1659

Harmonic vibrations (cm^-1): 13, 19, 34, 53, 54, 63, 77, 83, 94, 101, 117, 129, 146, 177, 198, 212, 222, 227, 261, 265, 271, 283, 300, 308, 338, 342, 352, 363, 372, 390, 392, 406, 412, 444, 467, 477, 486, 508, 526, 561, 572, 642, 666, 706, 758, 763, 772, 792, 806, 836, 852, 872, 888, 890, 910, 920, 925, 932, 933, 960, 966, 994, 996, 1007, 1040, 1052, 1055, 1058, 1070, 1078, 1082, 1097, 1106, 1116, 1125, 1130, 1147, 1147, 1159, 1164, 1180, 1184, 1189, 1198, 1206, 1215, 1232, 1240, 1254, 1256, 1266, 1275, 1279, 1286, 1293, 1302, 1311, 1313, 1317, 1337, 1344, 1350, 1353, 1356, 1370, 1379, 1388, 1393, 1398, 1399, 1403, 1411, 1415, 1422, 1429, 1441, 1446, 1459, 1477, 1479, 1484, 1494, 1494, 1496, 1496, 1498, 1502, 1504, 1506, 1510, 1511, 1516, 1517, 1518, 1672, 1754, 2910, 2935, 2950, 2954, 2967, 2994, 3009, 3020, 3022, 3023, 3024, 3028, 3035, 3040, 3044, 3050, 3055, 3059, 3061, 3066, 3070, 3071, 3075, 3080, 3083, 3089, 3103, 3111, 3128, 3132, 3136, 3474, 3493, 3560, 3720
Zero-point energy: 14.557 eV
Entropy at 298.15 K (vibrations below 60 cm^-1 counted as 60): 709.5 J/(mol K)
Rotational constants (GHz): 0.390, 0.137, 0.121